# Enthalpies of isomers (calculated, gas phase, 298.15 K)

## C14H16FN3O4S (±0.3 kcal/mol)

isomer: relative enthalpy (kcal/mol)
CC(=O)Nc1ncc2c(n1)CO[C@H]1[C@@H](S)CO[C@H](F)[C@@]21C(C)=O: 0.0
CC(=O)Nc1ncc2c(n1)CO[C@H]1[C@H](S)CO[C@@H](F)[C@@]21C(C)=O: 1.6
CC(=O)Nc1ncc2c(n1)CO[C@H]1[C@H](S)CO[C@@H](F)[C@]21C(C)=O: 4.1
CC(=O)Nc1ncc2c(n1)CO[C@H]1[C@@H](S)CO[C@H](F)[C@]21C(C)=O: 4.1

## C6H6F3NO3 (±0.6 kcal/mol)

NC(=O)[C@H]1C[C@H](C(F)(F)F)OC1=O: 0.0
NC(=O)[C@H]1C[C@H](C(F)(F)F)C(=O)O1: 2.1
O=C(O)[C@H]1CC(=O)N(C(F)(F)F)C1: 2.7
N#C[C@](O)(CC(=O)O)CC(F)(F)F: 16.6
CC(=O)O[C@H]1NC(=O)[C@@H]1C(F)(F)F: 19.0
NC(=O)C(=O)/C=C/[C@H](O)C(F)(F)F: 28.7
NC(=O)/C=C/[C@H](C=O)OC(F)(F)F: 34.4
O=C(C[C@H]1CO1)/N=C/OC(F)(F)F: 61.4
COC(=O)/C=C/C=N/OC(F)(F)F: 68.4
C#CC[C@H](NOC(F)(F)F)C(=O)O: 86.3
O=[N+]([O-])C1=CCC[C@H]1OC(F)(F)F: 97.0
O=C(/C=C\C[N+](=O)[O-])CC(F)(F)F: 99.2

## C5H6O2 (±0.17 kcal/mol)

O=C1C[C@H]1[C@@H]1CO1: 0.0
O=C1C[C@H]1[C@H]1CO1: 0.1

## C10H15F3N2 (±0.2 kcal/mol)

C=C[C@H]1CNC[C@@H]1/C=C(\NC)C(F)(F)F: 0.0
C=C[C@H]1CNC[C@H]1/C=C(\NC)C(F)(F)F: 0.8
C=C[C@H]1CNC[C@@H]1/C=C(/NC)C(F)(F)F: 0.8
C=C[C@H]1CNC[C@H]1/C=C(/NC)C(F)(F)F: 1.4

## C9H12S2 (±0.5 kcal/mol)

CCSSCc1ccccc1: 0.0
CSc1cccc(CCS)c1: 6.5
CSCCc1cccc(S)c1: 6.6
C=C(C)CSCc1cccs1: 21.7
C=C[C@H](C#CC)S/C=C\SC: 75.3

## C6H15N2OP (±0.5 kcal/mol)

CC(C)NC(=O)NP(C)C: 0.0
C[C@H](N)C(=O)NCP(C)C: 18.1
CP(C)N1COCC[C@H]1N: 35.7
CP(C)N(N)[C@H]1CCOC1: 60.8
CP(C)N(N)[C@H]1C[C@H]1CO: 71.2